## Conformers (computed, isolated molecules, atoms numbered as in the SMILES, hydrogens last, ±0.1 kcal/mol)

### CS(=O)(=O)[C@H](N)c1nnc(F)[nH]1

conformer,shape,energy above the lowest (kcal/mol)
1,C1-S2-C5-N6 56°; S2-C5-N6-H17 -147°; S2-C5-C7-N8 137°; hydrogen bond N6-H···N8 2.24 Å; hydrogen bond N12-H···O3 2.13 Å,0.00
2,C1-S2-C5-N6 -62°; S2-C5-N6-H17 172°; S2-C5-C7-N8 137°; hydrogen bond N12-H···O3 2.16 Å,1.08
3,C1-S2-C5-N6 -180°; S2-C5-N6-H17 -45°; S2-C5-C7-N8 -53°,1.69
4,C1-S2-C5-N6 -170°; S2-C5-N6-H17 173°; S2-C5-C7-N8 -103°,2.47

19
CS(=O)(=O)[C@H](N)c1nnc(F)[nH]1 conformer 1, 0.00 kcal/mol
C -0.2454 -1.9173 -1.0798
S -1.3933 -0.6062 -0.8287
O -2.0754 -0.8107 0.4268
O -2.1572 -0.4136 -2.0227
C -0.3493 0.8611 -0.6218
N 0.5035 0.9994 -1.7689
C 0.4643 0.7682 0.6244
N 1.7262 1.0896 0.7011
N 2.1291 0.9101 2.0198
C 1.0788 0.4907 2.6415
F 1.0112 0.1853 3.9101
N -0.0098 0.3837 1.8452
H -0.8499 -2.8089 -1.2280
H 0.3788 -2.0197 -0.1959
H 0.3461 -1.6883 -1.9598
H -1.1080 1.6455 -0.5090
H 1.3939 1.3951 -1.4955
H 0.0723 1.5578 -2.4883
H -0.9159 -0.0218 2.0296

19
CS(=O)(=O)[C@H](N)c1nnc(F)[nH]1 conformer 2, 1.08 kcal/mol
C -1.4237 -0.0367 2.4703
S -0.1197 -0.4556 1.3660
O 1.0853 0.2098 1.7960
O -0.1146 -1.8718 1.1617
C -0.6105 0.3335 -0.1819
N -1.8616 -0.2394 -0.6047
C 0.5140 0.1951 -1.1648
N 0.3445 -0.1222 -2.4185
N 1.5962 -0.1131 -3.0273
C 2.4277 0.2040 -2.0933
F 3.7239 0.3146 -2.2261
N 1.8339 0.4308 -0.8994
H -1.1837 -0.5384 3.4047
H -2.3554 -0.4054 2.0538
H -1.4401 1.0404 2.6092
H -0.7517 1.3854 0.0768
H -2.2145 0.2814 -1.3972
H -1.6948 -1.1828 -0.9367
H 2.2449 0.5703 0.0114

19
CS(=O)(=O)[C@H](N)c1nnc(F)[nH]1 conformer 3, 1.69 kcal/mol
C -0.2351 -0.5433 2.4786
S 0.9077 0.3579 1.4923
O 0.4666 1.7186 1.3681
O 2.2381 0.0816 1.9571
C 0.8435 -0.3449 -0.1914
N 1.7879 0.3924 -1.0027
C -0.5173 -0.2598 -0.7962
N -1.6416 -0.6840 -0.2883
N -2.6507 -0.4126 -1.2067
C -2.0609 0.1536 -2.2042
F -2.6370 0.5746 -3.3001
N -0.7272 0.2913 -2.0264
H -1.2257 -0.4584 2.0438
H -0.1827 -0.0841 3.4638
H 0.0904 -1.5790 2.5250
H 1.1610 -1.3830 -0.1021
H 1.6774 1.3870 -0.8248
H 2.7314 0.1507 -0.7300
H -0.0255 0.6413 -2.6559

19
CS(=O)(=O)[C@H](N)c1nnc(F)[nH]1 conformer 4, 2.47 kcal/mol
C -0.5560 1.6537 1.6920
S 0.2258 1.6432 0.1141
O -0.7857 1.6978 -0.9006
O 1.3014 2.5928 0.1124
C 1.0063 0.0030 0.0598
N 1.8656 0.0328 -1.1063
C -0.0347 -1.0424 -0.0718
N -0.4628 -1.8191 0.8869
N -1.4749 -2.6143 0.3601
C -1.5836 -2.2548 -0.8762
F -2.4215 -2.7538 -1.7465
N -0.7114 -1.2866 -1.2303
H -1.1014 2.5933 1.7415
H -1.2369 0.8090 1.7569
H 0.2043 1.6111 2.4661
H 1.4988 -0.1232 1.0291
H 2.4255 -0.8083 -1.1428
H 2.4879 0.8305 -1.0561
H -0.6467 -0.7647 -2.0883

### C#CCC[C@H](Br)c1ccc(F)cc1

conformer,shape,energy above the lowest (kcal/mol)
1,C2-C3-C4-C5 59°; C3-C4-C5-Br6 -177°; C4-C5-C7-C8 60°,0.00
2,C2-C3-C4-C5 -58°; C3-C4-C5-Br6 -62°; C4-C5-C7-C8 -121°,0.23
3,C2-C3-C4-C5 179°; C3-C4-C5-Br6 -176°; C4-C5-C7-C8 -124°,1.13
4,C2-C3-C4-C5 -176°; C3-C4-C5-Br6 -63°; C4-C5-C7-C8 57°,1.14
5,C2-C3-C4-C5 -180°; C3-C4-C5-Br6 66°; C4-C5-C7-C8 -93°,2.04

### CO/N=C\c1ccc(NO)nc1

conformer,shape,energy above the lowest (kcal/mol)
1,C1-O2-N3-C4 179°; N3-C4-C5-C6 1°; C7-C8-N9-O10 29°; C8-N9-O10-H20 -124°,0.00
2,C1-O2-N3-C4 -178°; N3-C4-C5-C6 178°; C7-C8-N9-O10 30°; C8-N9-O10-H20 -124°,0.51
3,C1-O2-N3-C4 -179°; N3-C4-C5-C6 -1°; C7-C8-N9-O10 -169°; C8-N9-O10-H20 -8°; hydrogen bond O10-H···N11 1.91 Å,1.13

### CS(=O)(=O)[C@H]1CCC[C@H](OC(F)(F)F)C[C@]1(NN)C(=O)O

conformer,shape,energy above the lowest (kcal/mol)
1,C1-S2-C5-C6 117°; C8-C9-O10-C11 124°; C9-O10-C11-F12 58°; C15-C16-N17-N18 -44°; C16-N17-N18-H36 -85°; hydrogen bond N17-H···O4 2.19 Å,0.00
2,C1-S2-C5-C6 55°; C8-C9-O10-C11 106°; C9-O10-C11-F12 62°; C15-C16-N17-N18 -55°; C16-N17-N18-H36 159°; hydrogen bond N17-H···O4 2.23 Å; hydrogen bond N18-H···O20 2.26 Å,0.45
3,C1-S2-C5-C6 89°; C8-C9-O10-C11 96°; C9-O10-C11-F12 -177°; C15-C16-N17-N18 -47°; C16-N17-N18-H36 152°,0.94
4,C1-S2-C5-C6 -50°; C8-C9-O10-C11 109°; C9-O10-C11-F12 -177°; C15-C16-N17-N18 -46°; C16-N17-N18-H36 -85°; hydrogen bond N17-H···O4 2.16 Å,1.90
5,C1-S2-C5-C6 74°; C8-C9-O10-C11 69°; C9-O10-C11-F12 -75°; C15-C16-N17-N18 58°; C16-N17-N18-H36 94°; hydrogen bond N17-H···O4 2.16 Å; hydrogen bond N18-H···O3 2.18 Å,2.37